# Conformers of C1CCc2n[nH]nc2OC1, computed (gas phase, atoms numbered as in the SMILES, hydrogens last, ±0.004 eV)

conformer: shape | ΔE (eV)
1: differs in other angles | 0.000
2: differs in other angles | 0.067